Computed enthalpies of isomers (isolated molecules, 298.15 K)

**C17H20N2O3S2 (±4 kJ/mol)**

{"isomer": "NS(=O)(=O)[C@H]1CCSCC[C@H](C(=O)c2cccc3ncccc23)C1", "delta_h_relative_to_the_lowest_isomer_listed_kj_per_mol": 0}
{"isomer": "CN(c1cccc2ccccc12)[C@]12CCO[C@H]1SC[C@H]2S(N)(=O)=O", "delta_h_relative_to_the_lowest_isomer_listed_kj_per_mol": 53}

**C4H7ClN2O2 (±0.8 kJ/mol)**

{"isomer": "O=[N+]([O-])[C@H]1NCC[C@@H]1Cl", "delta_h_relative_to_the_lowest_isomer_listed_kj_per_mol": 0}
{"isomer": "O=[N+]([O-])[C@H]1NCC[C@H]1Cl", "delta_h_relative_to_the_lowest_isomer_listed_kj_per_mol": 5}

**C6H15N (±1.4 kJ/mol)**

{"isomer": "CNCC(C)(C)C", "delta_h_relative_to_the_lowest_isomer_listed_kj_per_mol": 13}
{"isomer": "CCC[C@H](C)CN", "delta_h_relative_to_the_lowest_isomer_listed_kj_per_mol": 0}
{"isomer": "CCNCC(C)C", "delta_h_relative_to_the_lowest_isomer_listed_kj_per_mol": 16}
{"isomer": "CCCNCCC", "delta_h_relative_to_the_lowest_isomer_listed_kj_per_mol": 24}

**C5H6N2O2 (±1.7 kJ/mol)**

{"isomer": "CC(=O)Oc1cnc[nH]1", "delta_h_relative_to_the_lowest_isomer_listed_kj_per_mol": 56}
{"isomer": "O=C(O)Cc1cnc[nH]1", "delta_h_relative_to_the_lowest_isomer_listed_kj_per_mol": 0}
{"isomer": "COC(=O)c1cnc[nH]1", "delta_h_relative_to_the_lowest_isomer_listed_kj_per_mol": 36}

**C20H28ClNO (±1.4 kJ/mol)**

{"isomer": "Clc1cc(OC/N=C/C2CC2)ccc1CCCC1CCCCC1", "delta_h_relative_to_the_lowest_isomer_listed_kj_per_mol": 0}
{"isomer": "Clc1cc(OC/N=C\\C2CC2)ccc1CCCC1CCCCC1", "delta_h_relative_to_the_lowest_isomer_listed_kj_per_mol": 9}

**C13H20O (±3 kJ/mol)**

{"isomer": "CC(C)(C)[C@H](CCO)c1ccccc1", "delta_h_relative_to_the_lowest_isomer_listed_kj_per_mol": 4}
{"isomer": "CCC[C@H](CCCO)c1ccccc1", "delta_h_relative_to_the_lowest_isomer_listed_kj_per_mol": 10}
{"isomer": "CCC[C@H](CCc1ccccc1)OC", "delta_h_relative_to_the_lowest_isomer_listed_kj_per_mol": 43}
{"isomer": "COC[C@H](c1ccccc1)C(C)(C)C", "delta_h_relative_to_the_lowest_isomer_listed_kj_per_mol": 47}
{"isomer": "OCCCCCCCc1ccccc1", "delta_h_relative_to_the_lowest_isomer_listed_kj_per_mol": 18}
{"isomer": "C=C/C=C(\\C(=O)C1CCC1)C(C)(C)C", "delta_h_relative_to_the_lowest_isomer_listed_kj_per_mol": 177}
{"isomer": "COCCCCCCc1ccccc1", "delta_h_relative_to_the_lowest_isomer_listed_kj_per_mol": 58}
{"isomer": "CC(C)[C@H](CO)CCc1ccccc1", "delta_h_relative_to_the_lowest_isomer_listed_kj_per_mol": 14}
{"isomer": "CC(C)(C)CCCOc1ccccc1", "delta_h_relative_to_the_lowest_isomer_listed_kj_per_mol": 20}
{"isomer": "Cc1ccc(COCC(C)(C)C)cc1", "delta_h_relative_to_the_lowest_isomer_listed_kj_per_mol": 18}
{"isomer": "CC(C)(C)COCCc1ccccc1", "delta_h_relative_to_the_lowest_isomer_listed_kj_per_mol": 23}
{"isomer": "Cc1ccc(C[C@H](CO)C(C)C)cc1", "delta_h_relative_to_the_lowest_isomer_listed_kj_per_mol": 0}

**C14H21OP (±1.1 kJ/mol)**

{"isomer": "CP(C)(=O)[C@H]1CCC[C@H](c2ccccc2)C1", "delta_h_relative_to_the_lowest_isomer_listed_kj_per_mol": 4}
{"isomer": "CP(C)(=O)[C@H]1CCC[C@@H](c2ccccc2)C1", "delta_h_relative_to_the_lowest_isomer_listed_kj_per_mol": 0}

**C8H16N2O3 (±1 kJ/mol)**

{"isomer": "C[C@H]1CCCCC[C@]1(NO)[N+](=O)[O-]", "delta_h_relative_to_the_lowest_isomer_listed_kj_per_mol": 2}
{"isomer": "C[C@H]1CCCCC[C@@]1(NO)[N+](=O)[O-]", "delta_h_relative_to_the_lowest_isomer_listed_kj_per_mol": 0}